**Calculated bond dissociation enthalpies (isolated molecules, 298.15 K, some bonds left out, ±2 kJ/mol)**

COC(=O)C1CCSC1:

{"bond": "C-O", "radicals_formed": "methyl radical ([CH3]) + [O]C(=O)C1CCSC1", "bond_dissociation_enthalpy_kj_per_mol": 367.7}
{"bond": "C-O", "radicals_formed": "methoxy radical (C[O]) + O=[C]C1CCSC1", "bond_dissociation_enthalpy_kj_per_mol": 421.1}
{"bond": "C-C", "radicals_formed": "CO[C]=O + [CH]1CCSC1", "bond_dissociation_enthalpy_kj_per_mol": 382.8}
{"bond": "C-H", "radicals_formed": "[CH2]OC(=O)C1CCSC1 + hydrogen atom ([H])", "bond_dissociation_enthalpy_kj_per_mol": 417.0}
{"bond": "C-H", "radicals_formed": "COC(=O)[C]1CCSC1 + hydrogen atom ([H])", "bond_dissociation_enthalpy_kj_per_mol": 379.8}
{"bond": "C-H", "radicals_formed": "COC(=O)C1[CH]CSC1 + hydrogen atom ([H])", "bond_dissociation_enthalpy_kj_per_mol": 415.5}
{"bond": "C-H", "radicals_formed": "COC(=O)C1C[CH]SC1 + hydrogen atom ([H])", "bond_dissociation_enthalpy_kj_per_mol": 384.0}
{"bond": "C-H", "radicals_formed": "COC(=O)C1[CH]SCC1 + hydrogen atom ([H])", "bond_dissociation_enthalpy_kj_per_mol": 379.2}

COC(=O)C1OCCS1:

{"bond": "C-O", "radicals_formed": "methoxy radical (C[O]) + O=[C]C1OCCS1", "bond_dissociation_enthalpy_kj_per_mol": 415.4}
{"bond": "C-C", "radicals_formed": "CO[C]=O + [CH]1OCCS1", "bond_dissociation_enthalpy_kj_per_mol": 350.3}
{"bond": "C-H", "radicals_formed": "[CH2]OC(=O)C1OCCS1 + hydrogen atom ([H])", "bond_dissociation_enthalpy_kj_per_mol": 417.3}
{"bond": "C-H", "radicals_formed": "COC(=O)[C]1OCCS1 + hydrogen atom ([H])", "bond_dissociation_enthalpy_kj_per_mol": 348.5}
{"bond": "C-H", "radicals_formed": "COC(=O)C1O[CH]CS1 + hydrogen atom ([H])", "bond_dissociation_enthalpy_kj_per_mol": 402.2}
{"bond": "C-H", "radicals_formed": "COC(=O)C1OC[CH]S1 + hydrogen atom ([H])", "bond_dissociation_enthalpy_kj_per_mol": 390.3}

COC(=O)N1CC1C:

{"bond": "C-O", "radicals_formed": "methyl radical ([CH3]) + CC1CN1C([O])=O", "bond_dissociation_enthalpy_kj_per_mol": 361.6}
{"bond": "C-O", "radicals_formed": "methoxy radical (C[O]) + CC1CN1[C]=O", "bond_dissociation_enthalpy_kj_per_mol": 419.0}
{"bond": "C-N", "radicals_formed": "CO[C]=O + CC1C[N]1", "bond_dissociation_enthalpy_kj_per_mol": 376.3}
{"bond": "C-C", "radicals_formed": "COC(=O)N1[CH]C1 + methyl radical ([CH3])", "bond_dissociation_enthalpy_kj_per_mol": 410.3}
{"bond": "C-H", "radicals_formed": "[CH2]OC(=O)N1CC1C + hydrogen atom ([H])", "bond_dissociation_enthalpy_kj_per_mol": 415.5}
{"bond": "C-H", "radicals_formed": "COC(=O)N1[CH]C1C + hydrogen atom ([H])", "bond_dissociation_enthalpy_kj_per_mol": 442.3}
{"bond": "C-H", "radicals_formed": "COC(=O)N1C[C]1C + hydrogen atom ([H])", "bond_dissociation_enthalpy_kj_per_mol": 434.9}
{"bond": "C-H", "radicals_formed": "[CH2]C1CN1C(=O)OC + hydrogen atom ([H])", "bond_dissociation_enthalpy_kj_per_mol": 420.2}

COC(=O)N1CCC1N:

{"bond": "C-O", "radicals_formed": "methyl radical ([CH3]) + NC1CCN1C([O])=O", "bond_dissociation_enthalpy_kj_per_mol": 365.0}
{"bond": "C-O", "radicals_formed": "methoxy radical (C[O]) + NC1CCN1[C]=O", "bond_dissociation_enthalpy_kj_per_mol": 415.6}
{"bond": "C-N", "radicals_formed": "CO[C]=O + NC1CC[N]1", "bond_dissociation_enthalpy_kj_per_mol": 414.2}
{"bond": "C-N", "radicals_formed": "COC(=O)N1[CH]CC1 + amino radical ([NH2])", "bond_dissociation_enthalpy_kj_per_mol": 373.6}
{"bond": "C-H", "radicals_formed": "[CH2]OC(=O)N1CCC1N + hydrogen atom ([H])", "bond_dissociation_enthalpy_kj_per_mol": 414.7}
{"bond": "C-H", "radicals_formed": "COC(=O)N1[CH]CC1N + hydrogen atom ([H])", "bond_dissociation_enthalpy_kj_per_mol": 400.3}
{"bond": "C-H", "radicals_formed": "COC(=O)N1C[CH]C1N + hydrogen atom ([H])", "bond_dissociation_enthalpy_kj_per_mol": 430.5}
{"bond": "C-H", "radicals_formed": "COC(=O)N1CC[C]1N + hydrogen atom ([H])", "bond_dissociation_enthalpy_kj_per_mol": 393.6}
{"bond": "N-H", "radicals_formed": "COC(=O)N1CCC1[NH] + hydrogen atom ([H])", "bond_dissociation_enthalpy_kj_per_mol": 431.8}

COC(=O)N1CCOC1:

{"bond": "C-O", "radicals_formed": "methyl radical ([CH3]) + [O]C(=O)N1CCOC1", "bond_dissociation_enthalpy_kj_per_mol": 363.5}
{"bond": "C-O", "radicals_formed": "methoxy radical (C[O]) + O=[C]N1CCOC1", "bond_dissociation_enthalpy_kj_per_mol": 416.1}
{"bond": "C-N", "radicals_formed": "CO[C]=O + C1COC[N]1", "bond_dissociation_enthalpy_kj_per_mol": 387.1}
{"bond": "C-H", "radicals_formed": "[CH2]OC(=O)N1CCOC1 + hydrogen atom ([H])", "bond_dissociation_enthalpy_kj_per_mol": 415.4}
{"bond": "C-H", "radicals_formed": "COC(=O)N1[CH]COC1 + hydrogen atom ([H])", "bond_dissociation_enthalpy_kj_per_mol": 393.0}
{"bond": "C-H", "radicals_formed": "COC(=O)N1C[CH]OC1 + hydrogen atom ([H])", "bond_dissociation_enthalpy_kj_per_mol": 400.9}
{"bond": "C-H", "radicals_formed": "COC(=O)N1[CH]OCC1 + hydrogen atom ([H])", "bond_dissociation_enthalpy_kj_per_mol": 386.0}

COC(=O)NC1CCS1:

{"bond": "C-O", "radicals_formed": "methyl radical ([CH3]) + [O]C(=O)NC1CCS1", "bond_dissociation_enthalpy_kj_per_mol": 369.1}
{"bond": "C-O", "radicals_formed": "methoxy radical (C[O]) + O=[C]NC1CCS1", "bond_dissociation_enthalpy_kj_per_mol": 419.1}
{"bond": "C-N", "radicals_formed": "CO[C]=O + [NH]C1CCS1", "bond_dissociation_enthalpy_kj_per_mol": 421.4}
{"bond": "C-N", "radicals_formed": "COC([NH])=O + [CH]1CCS1", "bond_dissociation_enthalpy_kj_per_mol": 389.2}
{"bond": "C-H", "radicals_formed": "[CH2]OC(=O)NC1CCS1 + hydrogen atom ([H])", "bond_dissociation_enthalpy_kj_per_mol": 415.9}
{"bond": "N-H", "radicals_formed": "COC(=O)[N]C1CCS1 + hydrogen atom ([H])", "bond_dissociation_enthalpy_kj_per_mol": 443.0}
{"bond": "C-H", "radicals_formed": "COC(=O)N[C]1CCS1 + hydrogen atom ([H])", "bond_dissociation_enthalpy_kj_per_mol": 391.5}
{"bond": "C-H", "radicals_formed": "COC(=O)NC1[CH]CS1 + hydrogen atom ([H])", "bond_dissociation_enthalpy_kj_per_mol": 418.1}
{"bond": "C-H", "radicals_formed": "COC(=O)NC1C[CH]S1 + hydrogen atom ([H])", "bond_dissociation_enthalpy_kj_per_mol": 394.1}

COC(=O)c1ccsn1:

{"bond": "C-O", "radicals_formed": "methyl radical ([CH3]) + [O]C(=O)c1ccsn1", "bond_dissociation_enthalpy_kj_per_mol": 371.2}
{"bond": "C-O", "radicals_formed": "methoxy radical (C[O]) + O=[C]c1ccsn1", "bond_dissociation_enthalpy_kj_per_mol": 421.8}
{"bond": "C-C", "radicals_formed": "CO[C]=O + [c]1ccsn1", "bond_dissociation_enthalpy_kj_per_mol": 433.1}
{"bond": "C-H", "radicals_formed": "[CH2]OC(=O)c1ccsn1 + hydrogen atom ([H])", "bond_dissociation_enthalpy_kj_per_mol": 415.6}
{"bond": "C-H", "radicals_formed": "COC(=O)c1[c]csn1 + hydrogen atom ([H])", "bond_dissociation_enthalpy_kj_per_mol": 494.0}
{"bond": "C-H", "radicals_formed": "COC(=O)c1c[c]sn1 + hydrogen atom ([H])", "bond_dissociation_enthalpy_kj_per_mol": 491.2}

COC(=O)c1cnns1:

{"bond": "C-O", "radicals_formed": "methyl radical ([CH3]) + [O]C(=O)c1cnns1", "bond_dissociation_enthalpy_kj_per_mol": 378.1}
{"bond": "C-O", "radicals_formed": "methoxy radical (C[O]) + O=[C]c1cnns1", "bond_dissociation_enthalpy_kj_per_mol": 423.6}
{"bond": "C-C", "radicals_formed": "CO[C]=O + [c]1cnns1", "bond_dissociation_enthalpy_kj_per_mol": 462.2}
{"bond": "C-H", "radicals_formed": "[CH2]OC(=O)c1cnns1 + hydrogen atom ([H])", "bond_dissociation_enthalpy_kj_per_mol": 417.7}
{"bond": "C-H", "radicals_formed": "COC(=O)c1[c]nns1 + hydrogen atom ([H])", "bond_dissociation_enthalpy_kj_per_mol": 492.9}